## Computed electron affinities of radicals (isolated molecules, 298.15 K, machine-learned potential, ±0.6 kcal/mol)

| radical | anion | electron affinity (kcal/mol) |
| --- | --- | --- |
| N#C[CH]C(O)C(=O)C[N+](=O)[O-] | N#C[CH-]C(O)C(=O)C[N+](=O)[O-] | 61.9 |
| N#CC[C](O)C(=O)C[N+](=O)[O-] | N#CC[C-](O)C(=O)C[N+](=O)[O-] | 58.3 |
| N#CCC([O])C(=O)C[N+](=O)[O-] | N#CCC([O-])C(=O)C[N+](=O)[O-] | 79.6 |
| N#C[CH]CC(=O)C(O)OC(F)(F)F | N#C[CH-]CC(=O)C(O)OC(F)(F)F | 54.9 |
| N#CC[CH]C(=O)C(O)OC(F)(F)F | N#CC[CH-]C(=O)C(O)OC(F)(F)F | 76.1 |
| N#CCCC(=O)[C](O)OC(F)(F)F | N#CCCC(=O)[C-](O)OC(F)(F)F | 54.8 |
| N#C[CH]CC(=O)C(O)Oc1ccccc1 | N#C[CH-]CC(=O)C(O)Oc1ccccc1 | 49.6 |
| N#CC[CH]C(=O)C(O)Oc1ccccc1 | N#CC[CH-]C(=O)C(O)Oc1ccccc1 | 70.9 |
| N#CCCC(=O)[C](O)Oc1ccccc1 | N#CCCC(=O)[C-](O)Oc1ccccc1 | 45.8 |
| N#CCCC(=O)C([O])Oc1ccccc1 | N#CCCC(=O)C([O-])Oc1ccccc1 | 83.8 |
| N#Cc1ccc([C](O)C(=O)CS)cc1 | N#Cc1ccc([C-](O)C(=O)CS)cc1 | 58.6 |
| N#Cc1ccc(C([O])C(=O)CS)cc1 | N#Cc1ccc(C([O-])C(=O)CS)cc1 | 77.7 |
| N#Cc1ccc(C(O)C(=O)[CH]S)cc1 | N#Cc1ccc(C(O)C(=O)[CH-]S)cc1 | 59.0 |
| N#Cc1ccc(C(O)C(=O)C[S])cc1 | N#Cc1ccc(C(O)C(=O)C[S-])cc1 | 73.2 |
| N#Cc1ccc([CH]C(=O)C(N)O)cc1 | N#Cc1ccc([CH-]C(=O)C(N)O)cc1 | 68.8 |
| N#Cc1ccc(CC(=O)[C](N)O)cc1 | N#Cc1ccc(CC(=O)[C-](N)O)cc1 | 36.5 |
| N#Cc1ccc(CC(=O)C([NH])O)cc1 | N#Cc1ccc(CC(=O)C([NH-])O)cc1 | 50.5 |
| [NH]C(=O)C(O)C(=O)CC1CCC1 | [NH-]C(=O)C(O)C(=O)CC1CCC1 | 83.1 |
| NC(=O)[C](O)C(=O)CC1CCC1 | NC(=O)[C-](O)C(=O)CC1CCC1 | 49.8 |
| NC(=O)C([O])C(=O)CC1CCC1 | NC(=O)C([O-])C(=O)CC1CCC1 | 69.4 |
| NC(=O)C(O)C(=O)[CH]C1CCC1 | NC(=O)C(O)C(=O)[CH-]C1CCC1 | 55.5 |